Enthalpies of homolysis of CN(C)c1cncc(C#N)c1, calculated (gas phase, 298.15 K, ±0.02 eV):

bond	radicals formed	enthalpy of homolysis (eV)
C-N	methyl radical, [CH3] + C[N]c1cncc(C#N)c1	3.123
C-H	[CH2]N(C)c1cncc(C#N)c1 + hydrogen atom, [H]	3.947
C-N	C[N]C + N#Cc1c[c]cnc1	4.191
C-H	CN(C)c1[c]ncc(C#N)c1 + hydrogen atom, [H]	4.547
C-H	CN(C)c1cn[c]c(C#N)c1 + hydrogen atom, [H]	4.758
C-H	CN(C)c1[c]c(C#N)cnc1 + hydrogen atom, [H]	4.891
C-C	CN(C)c1c[c]cnc1 + [C]#N	5.778